A relaxed molecule: calculated positions (Å); atoms in the order of the SMILES, hydrogens last

atom x y z
C1 3.591 3.408 1.582
C2 2.401 2.839 1.396
C3 2.083 1.411 1.735
C4 1.740 0.618 0.510
C5 0.546 0.052 0.280
C6 0.251 -0.695 -0.927
C7 -0.913 -1.307 -1.233
C8 -2.102 -1.327 -0.402
C9 -3.259 -1.941 -0.702
C10 -3.572 -2.725 -1.937
H11 4.413 2.856 2.018
H12 3.773 4.437 1.308
H13 1.596 3.414 0.949
H14 2.947 0.969 2.236
H15 1.243 1.373 2.432
H16 2.520 0.526 -0.240
H17 -0.230 0.154 1.030
H18 1.061 -0.762 -1.645
H19 -0.962 -1.827 -2.181
H20 -2.054 -0.802 0.542
H21 -4.063 -1.867 0.021
H22 -2.738 -2.767 -2.632
H23 -3.846 -3.748 -1.678
H24 -4.425 -2.289 -2.459

Bonds of each atom but hydrogen, with their lengths:
C1: C2 1.332, H11 1.082, H12 1.080
C2: C1 1.332, C3 1.502, H13 1.086
C3: C2 1.502, C4 1.499, H14 1.092, H15 1.092
C4: C3 1.499, C5 1.341, H16 1.086
C5: C4 1.341, C6 1.450, H17 1.084
C6: C5 1.450, C7 1.350, H18 1.084
C7: C6 1.350, C8 1.451, H19 1.082
C8: C7 1.451, C9 1.344, H20 1.081
C9: C8 1.344, C10 1.496, H21 1.084
C10: C9 1.496, H22 1.086, H23 1.090, H24 1.091

Double bonds: C1=C2, C4=C5, C6=C7, C8=C9

SMILES: C=CC/C=C/C=C\C=C/C